**Calculated electron affinities of radicals (isolated molecules, 298.15 K, ±0.6 kcal/mol)**

| radical | anion | electron affinity (kcal/mol) |
| --- | --- | --- |
| c1cnc2c(n1)CC[N]C1CNC21 | c1cnc2c(n1)CC[N-]C1CNC21 | 34.9 |
| c1cnc2c(n1)CCNC1C[N]C21 | c1cnc2c(n1)CCNC1C[N-]C21 | 25.1 |